## Computed dissociation curves (gas phase, molecules kept rigid in the shapes that they have in contact, zero with the same shapes far apart, machine-learned potential, ±0.4 kJ/mol)

### c1ccccc1 and N#Cc1ccccc1, C···C

distance (Å): interaction energy (kJ/mol)
3.11: -10.2
3.31: -17.7
3.51: -19.4
3.71: -18.4
3.91: -16.3
4.21: -12.9
4.51: -9.9
5.01: -6.2
5.51: -4.0
6.51: -1.8
7.51: -0.9
9.51: -0.3

### [Br-] and C=O, Br···C

3.03: -36.1
3.23: -44.5
3.43: -46.6
3.63: -45.4
3.83: -42.8
4.13: -37.9
4.43: -33.2
4.93: -26.5
5.43: -21.5
6.43: -15.0
7.43: -11.1
9.43: -6.9

### C=O and S=C=S, O···S

2.76: -2.7
2.96: -7.0
3.16: -7.8
3.36: -7.3
3.56: -6.2
3.86: -4.6
4.16: -3.3
4.66: -1.9
5.16: -1.1
6.16: -0.4
7.16: -0.2
9.16: -0.1